A distorted molecule: calculated positions (Å) and forces (kJ/mol/Å, ±0.9); atoms in the order of the SMILES, hydrogens last

C=C[C@@H]1CCC=C[C@H]1SC

Energy above the relaxed shape: 471.7 kJ/mol

24
positions, forces
C 1.066 -1.320 2.310 -8.8 -287.0 52.6
C 0.514 -0.279 1.551 438.8 -964.1 224.6
C 0.452 -0.368 0.202 -147.3 456.7 -459.8
C 1.446 0.643 -0.488 -203.2 190.3 357.9
C 1.041 2.055 0.106 37.4 203.9 -232.4
C -0.392 2.506 0.075 -326.5 -513.6 -98.7
C -1.326 1.347 -0.104 418.0 606.8 63.5
C -1.050 -0.036 -0.279 337.8 -124.7 -108.5
S -1.330 -0.589 -2.015 47.2 29.3 -11.4
C -1.366 -2.440 -1.831 -464.8 257.0 -1.0
H 1.456 -2.450 1.840 -112.0 344.9 97.1
H 1.037 -1.446 3.532 11.9 96.1 -320.3
H 0.306 0.363 2.173 -272.4 732.9 494.7
H 0.701 -1.254 -0.146 92.3 -432.1 -126.0
H 2.489 0.571 -0.164 -20.9 -72.2 -55.3
H 1.216 0.720 -1.502 27.6 -27.0 -171.1
H 1.338 2.323 1.078 100.7 -45.5 153.9
H 1.595 2.794 -0.507 0.9 -21.1 16.5
H -0.800 3.563 0.225 81.4 -173.0 -16.7
H -2.286 1.621 -0.036 -350.4 79.8 0.4
H -1.705 -0.618 0.284 -109.7 -99.3 109.4
H -0.421 -2.769 -1.476 28.1 -87.4 9.4
H -2.360 -2.444 -1.136 270.7 -104.2 -105.2
H -1.797 -2.672 -2.858 123.1 -46.4 126.5